## Proton affinities of NCc1nnc(N)o1, computed (isolated molecules, 298.15 K, from a machine-learned potential, ±0.5 kcal/mol)

ion formed: atom | proton affinity (kcal/mol)
NCc1[nH+]nc(N)o1: N | 222.8
NCc1n[nH+]c(N)o1: N | 220.4
Nc1nnc(C[NH3+])o1: N | 215.1
NCc1nnc([NH3+])o1: N | 188.3